Computed conformers (isolated molecules, atoms numbered as in the SMILES, hydrogens last, machine-learned potential, ±0.1 kcal/mol):

**CNS(=O)(=O)CC(C)(C)C**

conformer: shape | relative energy (kcal/mol)
- 1: C1-N2-S3-O4 21°; N2-S3-C6-C7 169°; S3-C6-C7-C8 49° | 0.00
- 2: C1-N2-S3-O4 180°; N2-S3-C6-C7 -78°; S3-C6-C7-C8 168° | 0.42
- 3: C1-N2-S3-O4 -178°; N2-S3-C6-C7 180°; S3-C6-C7-C8 60° | 0.52
- 4: C1-N2-S3-O4 21°; N2-S3-C6-C7 -80°; S3-C6-C7-C8 51° | 0.60

**CP(C)[C@@]1([N+](=O)[O-])CCC[C@@H](/C=C/[C@@H]2COc3ncccc32)C1**

- 1: C1-P2-C4-N5 -54°; P2-C4-N5-O6 88°; C10-C11-C12-C13 2°; C12-C13-C14-C15 99°; P2 on C4 equatorial; N5 on C4 axial; C12 on C11 equatorial | 0.00
- 2: C1-P2-C4-N5 -35°; P2-C4-N5-O6 95°; C10-C11-C12-C13 -129°; C12-C13-C14-C15 -124°; P2 on C4 axial; N5 on C4 equatorial; C12 on C11 axial | 2.05
- 3: C1-P2-C4-N5 -169°; P2-C4-N5-O6 95°; C10-C11-C12-C13 2°; C12-C13-C14-C15 -124°; P2 on C4 equatorial; N5 on C4 axial; C12 on C11 equatorial | 2.24
- 4: C1-P2-C4-N5 -36°; P2-C4-N5-O6 95°; C10-C11-C12-C13 -4°; C12-C13-C14-C15 -115°; P2 on C4 axial; N5 on C4 equatorial; C12 on C11 axial | 2.63
- 5: C1-P2-C4-N5 -179°; P2-C4-N5-O6 -89°; C10-C11-C12-C13 -124°; C12-C13-C14-C15 -16°; P2 on C4 equatorial; N5 on C4 axial; C12 on C11 equatorial | 3.94